Bonds broken and formed (calculated, gas phase, 298.15 K, bond dissociation enthalpies in kJ/mol, machine-learned potential, ±3 kJ/mol)

CC(=O)OCC(C(=O)O)C(=O)NCC(F)(F)F + OO (hydrogen peroxide) -> CC(=O)OO (peracetic acid) + O=C(O)C(CO)C(=O)NCC(F)(F)F: ΔH -18.5 kJ/mol
  broken: O-C in CC(=O)OCC(C(=O)O)C(=O)NCC(F)(F)F 377.0, O-O in OO (hydrogen peroxide) 209.5
  formed: O-O in CC(=O)OO (peracetic acid) 191.6, C-O in O=C(O)C(CO)C(=O)NCC(F)(F)F 413.4

C#CN1CCOC(CC)C1 + S (hydrogen sulfide) -> C#CS (mercaptoacetylene) + CCC1CNCCO1: ΔH 13.0 kJ/mol
  broken: C-N in C#CN1CCOC(CC)C1 477.7, S-H in S (hydrogen sulfide) 380.5
  formed: C-S in C#CS (mercaptoacetylene) 449.8, N-H in CCC1CNCCO1 395.4